## Conformers (calculated, gas phase, atoms numbered as in the SMILES, hydrogens last, ±0.1 kcal/mol)

### COc1ccc(/C=C/O[Si](C)(C)C)cc1

conformer,shape,ΔE (kcal/mol)
1,C1-O2-C3-C4 -178°; C5-C6-C7-C8 -17°; C7-C8-O9-Si10 -176°; C8-O9-Si10-C11 -60°,0.00
2,C1-O2-C3-C4 179°; C5-C6-C7-C8 -22°; C7-C8-O9-Si10 159°; C8-O9-Si10-C11 -64°,0.04
3,C1-O2-C3-C4 0°; C5-C6-C7-C8 -24°; C7-C8-O9-Si10 180°; C8-O9-Si10-C11 -57°,0.17
4,C1-O2-C3-C4 -179°; C5-C6-C7-C8 26°; C7-C8-O9-Si10 13°; C8-O9-Si10-C11 175°,0.19
5,C1-O2-C3-C4 179°; C5-C6-C7-C8 -153°; C7-C8-O9-Si10 8°; C8-O9-Si10-C11 176°,0.21

### COc1ccc(/C=C\O[Si](C)(C)C)cc1

conformer,shape,ΔE (kcal/mol)
1,C1-O2-C3-C4 0°; C5-C6-C7-C8 -178°; C7-C8-O9-Si10 173°; C8-O9-Si10-C11 -61°,0.00
2,C1-O2-C3-C4 180°; C5-C6-C7-C8 177°; C7-C8-O9-Si10 -173°; C8-O9-Si10-C11 -60°,0.00
3,C1-O2-C3-C4 180°; C5-C6-C7-C8 -166°; C7-C8-O9-Si10 111°; C8-O9-Si10-C11 -59°,0.27
4,C1-O2-C3-C4 -1°; C5-C6-C7-C8 -25°; C7-C8-O9-Si10 -99°; C8-O9-Si10-C11 -179°,0.31

### C#C[C@H](C(C)(C)/C(=N\O)Oc1nnn[nH]1)[Si](C)(C)CN

conformer,shape,ΔE (kcal/mol)
1,C2-C3-C4-C5 52°; C3-C4-C7-N8 -93°; C7-N8-O9-H29 -175°; C4-C7-O10-C11 -159°; C7-O10-C11-N12 -119°; hydrogen bond N15-H···N20 1.80 Å,0.00
2,C2-C3-C4-C5 70°; C3-C4-C7-N8 -61°; C7-N8-O9-H29 129°; C4-C7-O10-C11 -174°; C7-O10-C11-N12 175°; hydrogen bond O9-H···N20 1.70 Å; hydrogen bond N15-H···N8 2.07 Å,0.62
3,C2-C3-C4-C5 -58°; C3-C4-C7-N8 -67°; C7-N8-O9-H29 -172°; C4-C7-O10-C11 -173°; C7-O10-C11-N12 172°,3.79
4,C2-C3-C4-C5 175°; C3-C4-C7-N8 65°; C7-N8-O9-H29 -179°; C4-C7-O10-C11 174°; C7-O10-C11-N12 -178°; hydrogen bond N15-H···N8 2.11 Å,4.53
5,C2-C3-C4-C5 -67°; C3-C4-C7-N8 158°; C7-N8-O9-H29 -180°; C4-C7-O10-C11 178°; C7-O10-C11-N12 -174°,5.10